**Conformers, calculated (gas phase, atoms numbered as in the SMILES, hydrogens last, machine-learned potential, ±0.4 kJ/mol)**

**CC(=O)c1cccc(C(=O)OCC(N)=O)c1**

conformer: shape | ΔE (kJ/mol)
1: C1-C2-C4-C5 2°; C7-C8-C9-O10 -4°; C8-C9-O11-C12 180°; C9-O11-C12-C13 172°; O11-C12-C13-N14 -6° | 0.00
2: C1-C2-C4-C5 180°; C7-C8-C9-O10 180°; C8-C9-O11-C12 176°; C9-O11-C12-C13 88°; O11-C12-C13-N14 -59°; hydrogen bond N14-H···O10 2.07 Å | 0.25
3: C1-C2-C4-C5 -180°; C7-C8-C9-O10 -174°; C8-C9-O11-C12 -179°; C9-O11-C12-C13 -170°; O11-C12-C13-N14 10° | 1.26
4: C1-C2-C4-C5 -3°; C7-C8-C9-O10 0°; C8-C9-O11-C12 179°; C9-O11-C12-C13 -92°; O11-C12-C13-N14 -6° | 2.48
5: C1-C2-C4-C5 -178°; C7-C8-C9-O10 3°; C8-C9-O11-C12 -180°; C9-O11-C12-C13 -87°; O11-C12-C13-N14 -8° | 2.49

**CC(=O)c1cccc(C(=O)OCC=O)c1**

1: C1-C2-C4-C5 -178°; C7-C8-C9-O10 178°; C8-C9-O11-C12 175°; C9-O11-C12-C13 -75°; O11-C12-C13-O14 -1° | 0.00
2: C1-C2-C4-C5 180°; C7-C8-C9-O10 180°; C8-C9-O11-C12 -178°; C9-O11-C12-C13 -69°; O11-C12-C13-O14 177° | 0.59
3: C1-C2-C4-C5 178°; C7-C8-C9-O10 -5°; C8-C9-O11-C12 174°; C9-O11-C12-C13 -75°; O11-C12-C13-O14 -1° | 0.63
4: C1-C2-C4-C5 4°; C7-C8-C9-O10 3°; C8-C9-O11-C12 176°; C9-O11-C12-C13 -74°; O11-C12-C13-O14 -1° | 2.30
5: C1-C2-C4-C5 -180°; C7-C8-C9-O10 0°; C8-C9-O11-C12 -180°; C9-O11-C12-C13 180°; O11-C12-C13-O14 0° | 4.34

**CC(=O)c1cccc(C(=O)OCN(C)C)c1**

1: C1-C2-C4-C5 -180°; C7-C8-C9-O10 180°; C8-C9-O11-C12 180°; C9-O11-C12-N13 180°; O11-C12-N13-C14 -65° | 0.00
2: C1-C2-C4-C5 -180°; C7-C8-C9-O10 1°; C8-C9-O11-C12 -179°; C9-O11-C12-N13 -179°; O11-C12-N13-C14 66° | 0.67
3: C1-C2-C4-C5 0°; C7-C8-C9-O10 3°; C8-C9-O11-C12 180°; C9-O11-C12-N13 -173°; O11-C12-N13-C14 66° | 1.46